Reaction thermochemistry (computed, isolated molecules, 298.15 K, machine-learned potential, ±0.7 kcal/mol)

reaction	type	ΔH (kcal/mol)	Gibbs energy of reaction (kcal/mol)
NC(=O)N1CCC(N)CC1=O + chlorine, ClCl -> NC(=O)N1C(=O)CC(N)CC1Cl + hydrogen chloride, Cl	chlorination of a saturated carbon	-30.1	-29.4
CC(=O)COCN + chlorine, ClCl -> CC(=O)COC(N)Cl + hydrogen chloride, Cl	chlorination of a saturated carbon	-34.2	-33.3
NCc1nc(CO)co1 + chlorine, ClCl -> NC(Cl)c1nc(CO)co1 + hydrogen chloride, Cl	chlorination of a saturated carbon	-31.6	-30.5
C=CC(CC=O)CC1CC1 + bromine, BrBr -> O=CCC(CC1CC1)C(Br)CBr	addition of bromine to the C=C bond	-28.7	-16.3
CS(=O)(=O)CCCCCc1ccccc1 + chlorine, ClCl -> CS(=O)(=O)CCC(Cl)CCc1ccccc1 + hydrogen chloride, Cl	chlorination of a saturated carbon	-31.5	-31.2
c1cnc2c(c1)SCO2 + chlorine, ClCl -> ClC1Oc2ncccc2S1 + hydrogen chloride, Cl	chlorination of a saturated carbon	-30.7	-30.1
CC(=O)NC(C)(C)CO + water, O -> acetic acid, CC(=O)O + CC(C)(N)CO	hydrolysis of the C(=O)-N bond	4.5	2.8
Fc1cncs1 + chlorine, ClCl -> Fc1scnc1Cl + hydrogen chloride, Cl	chlorination of the aromatic ring	-26.0	-25.6
CC(=O)Nc1cc2ccc(N)cc2o1 + chlorine, ClCl -> CC(=O)Nc1cc2ccc(N)c(Cl)c2o1 + hydrogen chloride, Cl	chlorination of the aromatic ring	-29.0	-28.3
O=C(NCF)NCC(F)(F)F + methane, C -> CC(F)(F)F + CNC(=O)NCF	exchange of groups with methane	0.7	-0.9
CN(CCCl)N=O -> C=CN(C)N=O + hydrogen chloride, Cl	loss of hydrogen chloride	10.8	0.3
C#CCOC(=O)C(N)OC(C)=O + methane, C -> C#CCOC=O + CC(=O)OC(C)N	exchange of groups with methane	3.8	1.3